# Geometry, calculated (gas phase, Å, at the energy minimum)

## CCC/C(=N\Cc1ccccc1)OC, C12H17NO

Rotational constants (GHz): 0.975, 0.496, 0.405

31
CCC/C(=N\Cc1ccccc1)OC
C -0.8119 2.0003 -2.1471
C -1.1449 1.0733 -0.9887
C -1.0274 -0.3968 -1.3995
C -1.3156 -1.3211 -0.2536
N -0.5159 -1.9820 0.4785
C 0.9152 -1.8884 0.2052
C 1.5019 -0.5541 0.5979
C 1.2187 -0.0021 1.8488
C 1.7277 1.2402 2.2034
C 2.5299 1.9500 1.3129
C 2.8244 1.4043 0.0700
C 2.3121 0.1581 -0.2819
O -2.6445 -1.3688 -0.0180
C -3.0479 -2.1804 1.0815
H 0.2100 1.8356 -2.4906
H -0.9007 3.0452 -1.8536
H -1.4814 1.8290 -2.9906
H -2.1592 1.2584 -0.6339
H -0.4698 1.2681 -0.1535
H -1.7424 -0.6078 -2.1963
H -0.0277 -0.5877 -1.7866
H 1.1402 -2.0823 -0.8475
H 1.3983 -2.6784 0.7804
H 0.5820 -0.5460 2.5337
H 1.4981 1.6589 3.1734
H 2.9205 2.9193 1.5879
H 3.4459 1.9476 -0.6281
H 2.5366 -0.2590 -1.2559
H -4.1288 -2.0966 1.1207
H -2.7448 -3.2131 0.9254
H -2.5988 -1.8234 2.0056

## C=C[C@@H]1C[C@@H](S(C)(=O)=O)CC[C@H]1C=O, C10H16O3S

Rotational constants (GHz): 0.941, 0.433, 0.377

30
C=C[C@@H]1C[C@@H](S(C)(=O)=O)CC[C@H]1C=O
C -1.6323 -0.4714 2.9343
C -0.4678 -0.8084 2.3818
C -0.2147 -1.2727 0.9731
C 0.9652 -0.4982 0.3621
C 0.5512 0.9258 0.0141
S 1.9333 1.9247 -0.5097
C 2.5753 1.1330 -1.9548
O 2.9377 1.8427 0.5122
O 1.4197 3.2045 -0.9086
C -0.5988 0.9409 -0.9851
C -1.7994 0.2173 -0.3796
C -1.4406 -1.2091 0.0632
C -1.2856 -2.0745 -1.1647
O -0.3371 -2.7779 -1.4129
H -2.5645 -0.4838 2.3866
H -1.6827 -0.1759 3.9718
H 0.4231 -0.7662 3.0010
H 0.1014 -2.3184 1.0282
H 1.8020 -0.4851 1.0601
H 1.2872 -1.0194 -0.5407
H 0.2492 1.4580 0.9237
H 3.4040 1.7627 -2.2707
H 1.8143 1.1034 -2.7290
H 2.9341 0.1397 -1.7035
H -0.8596 1.9652 -1.2449
H -0.2881 0.4342 -1.9045
H -2.6175 0.1820 -1.1024
H -2.1591 0.7819 0.4802
H -2.3085 -1.6297 0.5848
H -2.1414 -2.0252 -1.8658